# Computed electron affinities of radicals (isolated molecules, 298.15 K, ±0.5 kcal/mol)

| radical | anion | electron affinity (kcal/mol) |
| --- | --- | --- |
| COOCC([O])CCO | COOCC([O-])CCO | 67.2 |
| COOCC(O)CC[O] | COOCC(O)CC[O-] | 61.4 |
| C1=C2NCCC2=N[N]1 | c1[n-]nc2c1NCC2 | 46.6 |
| c1[nH]nc2c1[N]CC2 | c1[nH]nc2c1[N-]CC2 | 22.3 |
| N#C[C]1COC(N)C1 | N#C[C-]1COC(N)C1 | 38.2 |
| COC(=O)[CH]CCC(C)(C)C | COC(=O)[CH-]CCC(C)(C)C | 36.7 |